Computed geometry (isolated molecules, Å, at the energy minimum):

**O=C(O)C[C@H]1C=C[C@@H](CO)C=C1, C9H12O3**

Rotational constants (GHz): 1.288, 0.939, 0.771

24
C9H12O3
O 0.59 -0.57 2.35
C 1.44 -0.23 1.56
O 1.93 1.01 1.51
C 2.00 -1.12 0.49
C 1.05 -1.10 -0.74
C -0.30 -1.65 -0.40
C -1.43 -0.94 -0.50
C -1.48 0.48 -0.95
C -2.03 1.38 0.17
O -1.19 1.46 1.29
C -0.16 0.97 -1.44
C 0.97 0.27 -1.35
H 1.38 1.56 2.09
H 2.99 -0.78 0.20
H 2.06 -2.13 0.88
H 1.52 -1.78 -1.47
H -0.34 -2.67 -0.03
H -2.37 -1.41 -0.23
H -2.21 0.56 -1.77
H -2.14 2.40 -0.20
H -3.03 1.02 0.45
H -1.04 0.58 1.65
H -0.13 1.97 -1.87
H 1.90 0.70 -1.70

**NCNC(=O)NC(N)=O, C3H8N4O2**

Rotational constants (GHz): 3.673, 0.909, 0.770

17
C3H8N4O2
N -0.10 -2.37 1.95
C -1.00 -1.89 0.92
N -0.65 -0.61 0.31
C 0.43 -0.53 -0.47
O 1.16 -1.46 -0.76
N 0.73 0.75 -0.99
C 0.09 1.94 -0.74
N 0.66 3.01 -1.38
O -0.86 2.06 -0.00
H 0.82 -2.51 1.55
H -0.01 -1.69 2.69
H -1.03 -2.64 0.14
H -1.99 -1.78 1.34
H -1.13 0.25 0.54
H 1.58 0.74 -1.53
H 0.11 3.85 -1.35
H 1.19 2.86 -2.22

**O=C(Nc1cccnc1)[C@@H]1CCC[C@@]23CCCC[C@@H]2C[C@@H]13, C18H24N2O**

Rotational constants (GHz): 0.697, 0.148, 0.133

45
C18H24N2O
O -2.38 -1.09 1.20
C -1.59 -0.17 1.24
N -1.07 0.32 2.42
C -1.30 -0.13 3.72
C -2.12 -1.21 4.05
C -2.23 -1.54 5.40
C -1.54 -0.80 6.35
N -0.76 0.23 6.04
C -0.65 0.55 4.76
C -1.05 0.50 -0.01
C -2.21 0.95 -0.92
C -1.77 1.11 -2.39
C -0.28 1.44 -2.49
C 0.52 0.25 -1.97
C 0.82 -0.76 -3.08
C 2.14 -0.48 -3.79
C 3.29 -0.58 -2.78
C 3.15 0.49 -1.71
C 1.76 0.52 -1.08
C 1.28 -0.60 -0.14
C -0.13 -0.46 -0.75
H -0.43 1.09 2.33
H -2.63 -1.76 3.29
H -2.85 -2.37 5.70
H -1.61 -1.05 7.40
H -0.01 1.40 4.52
H -0.47 1.38 0.28
H -3.01 0.21 -0.85
H -2.61 1.89 -0.55
H -1.95 0.17 -2.93
H -2.38 1.87 -2.87
H -0.06 2.33 -1.91
H -0.01 1.66 -3.53
H -0.01 -0.78 -3.79
H 0.88 -1.77 -2.66
H 2.29 -1.18 -4.61
H 2.13 0.53 -4.22
H 4.25 -0.47 -3.28
H 3.27 -1.58 -2.33
H 3.90 0.35 -0.93
H 3.34 1.46 -2.17
H 1.63 1.48 -0.58
H 1.73 -1.57 -0.38
H 1.39 -0.44 0.94
H -0.67 -1.38 -0.96

**O=C(Nc1cccnc1)[C@@H]1CCC[C@@]23CCCC[C@H]2C[C@H]13, C18H24N2O**

Rotational constants (GHz): 0.597, 0.177, 0.164

45
C18H24N2O
O 0.40 2.42 -0.26
C 0.86 1.61 0.52
N 0.56 1.60 1.86
C -0.30 2.44 2.56
C -1.03 3.48 1.99
C -1.85 4.23 2.83
C -1.91 3.93 4.18
N -1.21 2.94 4.74
C -0.43 2.22 3.94
C 1.81 0.48 0.13
C 2.30 0.62 -1.33
C 2.56 -0.73 -2.05
C 1.37 -1.74 -2.09
C 0.32 -1.21 -1.11
C -0.65 -0.32 -1.90
C -1.78 -1.29 -2.41
C -1.52 -2.81 -2.26
C -1.15 -3.27 -0.82
C -0.63 -2.01 -0.18
C 0.20 -1.67 1.09
C 1.17 -0.89 0.15
H 1.00 0.87 2.40
H -0.96 3.68 0.94
H -2.44 5.04 2.43
H -2.54 4.51 4.85
H 0.13 1.42 4.41
H 2.66 0.52 0.83
H 3.21 1.21 -1.37
H 1.55 1.19 -1.87
H 2.87 -0.50 -3.07
H 3.43 -1.21 -1.59
H 1.72 -2.73 -1.80
H 0.98 -1.82 -3.10
H -0.16 0.17 -2.74
H -1.09 0.46 -1.28
H -1.97 -1.09 -3.47
H -2.71 -1.04 -1.90
H -0.72 -3.10 -2.94
H -2.42 -3.34 -2.60
H -0.40 -4.06 -0.86
H -2.02 -3.67 -0.29
H -1.51 -1.37 -0.08
H -0.38 -1.10 1.82
H 0.70 -2.49 1.61
H 2.02 -1.57 0.07

**C=Cc1nscc1C, C6H7NS**

Rotational constants (GHz): 2.564, 1.645, 1.008

15
C6H7NS
C 1.62 -0.94 -2.03
C 1.07 -0.19 -1.07
C -0.11 -0.58 -0.29
N -0.72 -1.73 -0.53
S -2.00 -1.89 0.48
C -1.77 -0.40 1.27
C -0.68 0.23 0.74
C -0.15 1.57 1.17
H 1.19 -1.90 -2.28
H 2.49 -0.61 -2.57
H 1.51 0.77 -0.82
H -2.42 -0.06 2.06
H -0.77 1.98 1.96
H -0.14 2.27 0.34
H 0.87 1.48 1.54

**C#C[C@@H](Cl)CCC(F)F, C6H7ClF2**

Rotational constants (GHz): 2.056, 0.742, 0.593

16
C6H7ClF2
C 2.95 0.67 -0.48
C 1.97 0.88 0.19
C 0.78 1.09 1.00
Cl 0.05 2.69 0.62
C -0.26 -0.02 0.82
C -0.74 -0.17 -0.61
C -1.69 -1.32 -0.77
F -2.76 -1.18 0.05
F -1.08 -2.49 -0.42
H 3.81 0.49 -1.07
H 1.06 1.16 2.05
H 0.21 -0.95 1.15
H -1.10 0.19 1.48
H 0.10 -0.33 -1.28
H -1.25 0.74 -0.94
H -2.06 -1.44 -1.79